Effects of one substituent (computed, gas phase, 298.15 K, from a machine-learned potential, ±0.5 kcal/mol)

Bond dissociation enthalpy

substituent: molecule, product, bond dissociation enthalpy (kcal/mol)
dimethylamino: CN(C)c1ccoc1, CN(C)c1c[c]oc1 + [H], 119.2
methylthio: CSc1ccoc1, CSc1c[c]oc1 + [H], 119.3
amino: Nc1ccoc1, Nc1c[c]oc1 + [H], 119.3
isopropyl: CC(C)c1ccoc1, CC(C)c1c[c]oc1 + [H], 119.4
methoxy: COc1ccoc1, COc1c[c]oc1 + [H], 119.4
ethyl: CCc1ccoc1, CCc1c[c]oc1 + [H], 119.4
methyl: Cc1ccoc1, Cc1c[c]oc1 + [H], 119.4
cyclopropyl: c1cc(C2CC2)co1, [c]1cc(C2CC2)co1 + [H], 119.5
hydroxy: Oc1ccoc1, Oc1c[c]oc1 + [H], 119.5
trifluoromethyl: FC(F)(F)c1ccoc1, FC(F)(F)c1c[c]oc1 + [H], 119.7
acetamido: CC(=O)Nc1ccoc1, CC(=O)Nc1c[c]oc1 + [H], 119.7
phenyl: c1ccc(-c2ccoc2)cc1, [c]1cc(-c2ccccc2)co1 + [H], 119.8
H: c1ccoc1, [c]1ccco1 + [H], 119.9
mercapto: Sc1ccoc1, Sc1c[c]oc1 + [H], 119.9
bromo: Brc1ccoc1, Brc1c[c]oc1 + [H], 119.9
ethynyl: C#Cc1ccoc1, C#Cc1c[c]oc1 + [H], 120.1
formyl: O=Cc1ccoc1, O=Cc1c[c]oc1 + [H], 120.4
methylsulfonyl: CS(=O)(=O)c1ccoc1, CS(=O)(=O)c1c[c]oc1 + [H], 120.6
carboxy: O=C(O)c1ccoc1, O=C(O)c1c[c]oc1 + [H], 120.6
cyano: N#Cc1ccoc1, N#Cc1c[c]oc1 + [H], 120.9

substituent: molecule, product, bond dissociation enthalpy (kcal/mol)
propargyl: C#CCCC(CC)OC(C)=O, C#CCCC(CC)O[C]=O + [CH3], 93.3
H: CCC(C)OC(C)=O, CCC(C)O[C]=O + [CH3], 93.5
methoxy: CCC(COC)OC(C)=O, CCC(COC)O[C]=O + [CH3], 93.5
vinyl: C=CCC(CC)OC(C)=O, C=CCC(CC)O[C]=O + [CH3], 93.9
aminomethyl: CCC(CCN)OC(C)=O, CCC(CCN)O[C]=O + [CH3], 93.9
4-pyridyl: CCC(Cc1ccncc1)OC(C)=O, CCC(Cc1ccncc1)O[C]=O + [CH3], 94.2
4-(trifluoromethyl)phenyl: CCC(Cc1ccc(C(F)(F)F)cc1)OC(C)=O, CCC(Cc1ccc(C(F)(F)F)cc1)O[C]=O + [CH3], 94.3
hydroxymethyl: CCC(CCO)OC(C)=O, CCC(CCO)O[C]=O + [CH3], 94.8

Proton affinity

substituent: molecule, product, proton affinity (kcal/mol)
chloro: NC(Cl)CC(F)F, [NH3+]C(Cl)CC(F)F, 204.9
hydroxy: NC(O)CC(F)F, [NH3+]C(O)CC(F)F, 212.8
carboxy: NC(CC(F)F)C(=O)O, [NH3+]C(CC(F)F)C(=O)O, 215.0
H: NCCC(F)F, [NH3+]CCC(F)F, 216.9
methoxycarbonyl: COC(=O)C(N)CC(F)F, COC(=O)C([NH3+])CC(F)F, 218.4
carboxymethyl: NC(CC(=O)O)CC(F)F, [NH3+]C(CC(=O)O)CC(F)F, 223.8